Computed bond lengths and angles of NNc1ccccc1B(O)O (gas phase, atoms numbered as in the SMILES, hydrogens last)

bond: length (Å)
N1-N2: 1.406
N2-C3: 1.384
C3:C4: 1.402
C4:C5: 1.387
C5:C6: 1.389
C6:C7: 1.388
C7:C8: 1.399
C8-B9: 1.561
B9-O10: 1.367
B9-O11: 1.369
C8:C3: 1.418

angle: value (degrees)
N1-N2-C3: 121.0
N2-C3-C4: 120.3
N2-C3-C8: 120.2
C4-C3-C8: 119.5
C3-C4-C5: 120.8
C4-C5-C6: 120.7
C5-C6-C7: 118.4
C6-C7-C8: 123.0
C7-C8-B9: 118.5
C7-C8-C3: 117.6
B9-C8-C3: 123.9
C8-B9-O10: 123.4
C8-B9-O11: 120.4
O10-B9-O11: 116.2